## Electron affinities of radicals (computed, gas phase, 298.15 K, ±1.8 kJ/mol)

{"radical": "COC=CC([O])=O", "anion": "COC=CC(=O)[O-]", "electron_affinity_kj_per_mol": 322.8}